Proton affinities of CC(N)(C#N)[N+](=O)[O-], calculated (isolated molecules, 298.15 K, machine-learned potential, ±0.5 kcal/mol)

ion formed: atom | proton affinity (kcal/mol)
CC([NH3+])(C#N)[N+](=O)[O-]: N | 186.7
CC(N)(C#[NH+])[N+](=O)[O-]: N | 180.8